## Reaction thermochemistry, computed (gas phase, 298.15 K, ±0.6 kcal/mol)

{"reaction": "CSC1CN(N)CCO1 + chlorine (ClCl) → CSC1OCCN(N)C1Cl + hydrogen chloride (Cl)", "type": "chlorination of a saturated carbon", "reaction_enthalpy_kcal_per_mol": -34.6, "gibbs_energy_of_reaction_kcal_per_mol": -34.1}